Computed reaction enthalpies from bond strengths (isolated molecules, 298.15 K, bond dissociation enthalpies in kJ/mol, machine-learned potential, ±2 kJ/mol)

CC(=O)NNC(=O)NC(F)(F)F + [H][H] (hydrogen) -> CC(N)=O (acetamide) + NC(=O)NC(F)(F)F: ΔH -164.3 kJ/mol
  broken: N-N in CC(=O)NNC(=O)NC(F)(F)F 333.8, H-H in [H][H] (hydrogen) 435.4
  formed: N-H in CC(N)=O (acetamide) 466.9, N-H in NC(=O)NC(F)(F)F 466.6

CC(=O)NNC(=O)NS(C)(=O)=O + Cl (hydrogen chloride) -> CC(=O)Cl (acetyl chloride) + CS(=O)(=O)NC(=O)NN: ΔH 56.5 kJ/mol
  broken: C-N in CC(=O)NNC(=O)NS(C)(=O)=O 334.6, Cl-H in Cl (hydrogen chloride) 431.1
  formed: C-Cl in CC(=O)Cl (acetyl chloride) 352.4, N-H in CS(=O)(=O)NC(=O)NN 356.8